Reaction enthalpies from bond strengths, computed (gas phase, 298.15 K, bond dissociation enthalpies in kcal/mol, from a machine-learned potential, ±0.5 kcal/mol)

C#CCC1CCCC1 + OO → O + C#CCC1(O)CCCC1
Broken: H-C in C#CCC1CCCC1 95.9, O-O in OO 50.1
Formed: H-O in O 118.6, C-O in C#CCC1(O)CCCC1 96.3
ΔH = 146.0 - 214.9 = -68.9 kcal/mol

C1CCC(C2CC2)C1 + OO → OC1CCC(C2CC2)C1 + O
Broken: C-H in C1CCC(C2CC2)C1 96.2, O-O in OO 50.1
Formed: C-O in OC1CCC(C2CC2)C1 93.3, H-O in O 118.6
ΔH = 146.3 - 211.9 = -65.6 kcal/mol

C=C(C)C1CCC(CC)C1 + ClCl → C=C(C)C1CCC(CC)C1Cl + Cl
Broken: C-H in C=C(C)C1CCC(CC)C1 96.7, Cl-Cl in ClCl 57.8
Formed: C-Cl in C=C(C)C1CCC(CC)C1Cl 83.8, H-Cl in Cl 103.0
ΔH = 154.5 - 186.8 = -32.3 kcal/mol

C=C(C)C1CCC(c2ccc(Cl)cc2)C1 + C → C=C(C)C1CCC(C)C1 + Clc1ccccc1
Broken: C-C in C=C(C)C1CCC(c2ccc(Cl)cc2)C1 100.4, C-H in C 104.7
Formed: C-C in C=C(C)C1CCC(C)C1 86.6, C-H in Clc1ccccc1 113.4
ΔH = 205.1 - 200.0 = 5.1 kcal/mol

C=CC1CCC(Br)C1 + ClCl → C=CC1CCC(Br)C1Cl + Cl
Broken: C-H in C=CC1CCC(Br)C1 93.8, Cl-Cl in ClCl 57.8
Formed: C-Cl in C=CC1CCC(Br)C1Cl 79.0, H-Cl in Cl 103.0
ΔH = 151.6 - 182.0 = -30.4 kcal/mol

C=CC1CCC(CC#N)C1 + Cl → C=CC1CCC(C(Cl)C#N)C1 + [H][H]
Broken: C-H in C=CC1CCC(CC#N)C1 93.1, Cl-H in Cl 103.0
Formed: C-Cl in C=CC1CCC(C(Cl)C#N)C1 72.7, H-H in [H][H] 104.1
ΔH = 196.1 - 176.8 = 19.3 kcal/mol